Conformers (computed, isolated molecules, atoms numbered as in the SMILES, hydrogens last, from a machine-learned potential, ±0.1 kcal/mol)

O=C(Nc1c[nH]nn1)c1ncno1

{"conformer": "1", "shape": "O1-C2-N3-C4 0°; C2-N3-C4-C5 0°; O1-C2-C9-N10 -180°", "delta_e_kcal_per_mol": 0.00}
{"conformer": "2", "shape": "O1-C2-N3-C4 0°; C2-N3-C4-C5 0°; O1-C2-C9-N10 -1°", "delta_e_kcal_per_mol": 2.47}

CC1(S(C)(=O)=O)OCCO1

{"conformer": "1", "shape": "C1-C2-S3-C4 69°", "delta_e_kcal_per_mol": 0.00}
{"conformer": "2", "shape": "C1-C2-S3-C4 177°", "delta_e_kcal_per_mol": 3.07}

CSCC[C@@H](Cl)C(F)F

{"conformer": "1", "shape": "C1-S2-C3-C4 69°; S2-C3-C4-C5 62°; C3-C4-C5-Cl6 65°; C4-C5-C7-F8 57°", "delta_e_kcal_per_mol": 0.00}
{"conformer": "2", "shape": "C1-S2-C3-C4 72°; S2-C3-C4-C5 -180°; C3-C4-C5-Cl6 67°; C4-C5-C7-F8 -51°", "delta_e_kcal_per_mol": 0.82}
{"conformer": "3", "shape": "C1-S2-C3-C4 -101°; S2-C3-C4-C5 62°; C3-C4-C5-Cl6 63°; C4-C5-C7-F8 56°", "delta_e_kcal_per_mol": 0.83}
{"conformer": "4", "shape": "C1-S2-C3-C4 -175°; S2-C3-C4-C5 63°; C3-C4-C5-Cl6 62°; C4-C5-C7-F8 57°", "delta_e_kcal_per_mol": 0.83}
{"conformer": "5", "shape": "C1-S2-C3-C4 177°; S2-C3-C4-C5 176°; C3-C4-C5-Cl6 65°; C4-C5-C7-F8 -52°", "delta_e_kcal_per_mol": 1.27}

COC(=O)[C@@H](O)CCNc1c(F)nnnc1S

{"conformer": "1", "shape": "C1-O2-C3-O4 0°; O2-C3-C5-O6 180°; C3-C5-O6-H22 -3°; C3-C5-C7-C8 -180°; C5-C7-C8-N9 -179°; hydrogen bond O6-H···O4 2.04 Å", "delta_e_kcal_per_mol": 0.00}
{"conformer": "2", "shape": "C1-O2-C3-O4 0°; O2-C3-C5-O6 177°; C3-C5-O6-H22 0°; C3-C5-C7-C8 -174°; C5-C7-C8-N9 75°; hydrogen bond O6-H···O4 2.03 Å; hydrogen bond N9-H···O6 2.28 Å", "delta_e_kcal_per_mol": 0.12}
{"conformer": "3", "shape": "C1-O2-C3-O4 2°; O2-C3-C5-O6 17°; C3-C5-O6-H22 -27°; C3-C5-C7-C8 -73°; C5-C7-C8-N9 63°", "delta_e_kcal_per_mol": 0.32}
{"conformer": "4", "shape": "C1-O2-C3-O4 -1°; O2-C3-C5-O6 173°; C3-C5-O6-H22 7°; C3-C5-C7-C8 -179°; C5-C7-C8-N9 -179°; hydrogen bond O6-H···O4 2.05 Å", "delta_e_kcal_per_mol": 1.03}
{"conformer": "5", "shape": "C1-O2-C3-O4 0°; O2-C3-C5-O6 -180°; C3-C5-O6-H22 -4°; C3-C5-C7-C8 -179°; C5-C7-C8-N9 -179°; hydrogen bond O6-H···O4 2.05 Å", "delta_e_kcal_per_mol": 1.38}

NS(=O)(=O)[C@@H]1COC[C@@H]2NCC[C@@H]21

{"conformer": "1", "shape": "H14-N1-S2-O3 -132°; N1-S2-C5-C6 54°; S2 on C5 equatorial; N10 on C9 equatorial; C12 on C13 axial", "delta_e_kcal_per_mol": 0.00}
{"conformer": "2", "shape": "H14-N1-S2-O3 -122°; N1-S2-C5-C6 -68°; S2 on C5 equatorial; N10 on C9 equatorial; C12 on C13 axial", "delta_e_kcal_per_mol": 0.15}
{"conformer": "3", "shape": "H14-N1-S2-O3 -4°; N1-S2-C5-C6 179°; S2 on C5 equatorial; N10 on C9 equatorial; C12 on C13 axial", "delta_e_kcal_per_mol": 0.84}
{"conformer": "4", "shape": "H14-N1-S2-O3 -9°; N1-S2-C5-C6 54°; S2 on C5 equatorial; N10 on C9 equatorial; C12 on C13 axial", "delta_e_kcal_per_mol": 1.07}
{"conformer": "5", "shape": "H14-N1-S2-O3 9°; N1-S2-C5-C6 -62°", "delta_e_kcal_per_mol": 1.85}

CC(=O)[C@@H]1[C@@H]2CCC[C@@H]21

{"conformer": "1", "shape": "C1-C2-C4-C5 -144°", "delta_e_kcal_per_mol": 0.00}
{"conformer": "2", "shape": "C1-C2-C4-C5 -63°", "delta_e_kcal_per_mol": 0.02}